Molecules in contact (computed, isolated molecules, best geometry found, against the relaxed molecules far apart, from a machine-learned potential, ±0.4 kJ/mol)

pair,interaction energy (kJ/mol)
C[C@@](N)(O)[SiH3] with C=C,-11.0
C=CCN1CC1 with CO,-34.4
CSCO with c1ccncc1,-39.9